Reaction energies (computed, gas phase, 298.15 K, machine-learned potential, ±0.9 kcal/mol):

reaction: ΔH (kcal/mol) | Gibbs energy of reaction (kcal/mol)
CSc1ncccc1Cc1ccccc1 + C (methane) → CSc1ncccc1C + Cc1ccccc1 (toluene): 2.6 | -0.7
CSc1ncccc1Cc1ccccc1 + ClCl (chlorine) → CSc1nc(Cl)ccc1Cc1ccccc1 + Cl (hydrogen chloride): -31.0 | -30.4
CSc1ncccc1Cc1ccccc1 + O[N+](=O)[O-] (nitric acid) → CSc1ncccc1Cc1ccccc1[N+](=O)[O-] + O (water): -28.0 | -25.7
CSc1ncccc1Cc1ccccc1 + ClCl (chlorine) → CSc1ncccc1Cc1cccc(Cl)c1 + Cl (hydrogen chloride): -29.4 | -28.6